Reaction enthalpies from bond strengths, computed (isolated molecules, 298.15 K, bond dissociation enthalpies in kJ/mol, from a machine-learned potential, ±2 kJ/mol):

C#Cc1nccc(C(=O)OC)n1 + OO → C#Cc1nccc(C(=O)O)n1 + COO: ΔH -23.2 kJ/mol
  broken: C-O in C#Cc1nccc(C(=O)OC)n1 425.7, O-O in OO 209.5
  formed: C-O in C#Cc1nccc(C(=O)O)n1 474.1, O-O in COO 184.3

COC(C)=NCC#N + OO → O + COC(CO)=NCC#N: ΔH -243.2 kJ/mol
  broken: H-C in COC(C)=NCC#N 404.1, O-O in OO 209.5
  formed: H-O in O 496.4, C-O in COC(CO)=NCC#N 360.4

C=CCCC(O)(C#N)c1ccc(F)cc1 + N → N#CC(O)(CCN)c1ccc(F)cc1 + C=C: ΔH 32.6 kJ/mol
  broken: C-C in C=CCCC(O)(C#N)c1ccc(F)cc1 423.5, N-H in N 448.6
  formed: C-N in N#CC(O)(CCN)c1ccc(F)cc1 377.4, C-H in C=C 462.1

CC(C)c1cnc(Cl)nc1 + CCl → CC(C)(C)c1cnc(Cl)nc1 + Cl: ΔH -37.0 kJ/mol
  broken: C-H in CC(C)c1cnc(Cl)nc1 363.4, C-Cl in CCl 349.7
  formed: C-C in CC(C)(C)c1cnc(Cl)nc1 319.0, H-Cl in Cl 431.1

OC1CCCC(Cc2ccccc2)O1 + O → OCC1CCCC(O)O1 + c1ccccc1: ΔH 57.4 kJ/mol
  broken: C-C in OC1CCCC(Cc2ccccc2)O1 435.8, O-H in O 496.4
  formed: C-O in OCC1CCCC(O)O1 403.8, C-H in c1ccccc1 471.0